Calculated reaction enthalpies from bond strengths (gas phase, 298.15 K, bond dissociation enthalpies in kcal/mol, machine-learned potential, ±0.6 kcal/mol)

NCCC(=O)C(=O)CCc1ccccc1 + ammonia, N -> NC(=O)CCc1ccccc1 + NCCC=O: ΔH -7.1 kcal/mol
  broken: C-C in NCCC(=O)C(=O)CCc1ccccc1 74.2, N-H in ammonia, N 107.2
  formed: C-N in NC(=O)CCc1ccccc1 98.9, C-H in NCCC=O 89.6